## Calculated conformers (isolated molecules, atoms numbered as in the SMILES, hydrogens last, ±0.4 kJ/mol)

### CP(C)CC(=O)/C=C(\O)[S@@](C)=O

{"conformer": "1", "shape": "C1-P2-C4-C5 -45°; P2-C4-C5-O6 -84°; C4-C5-C7-C8 -177°; C7-C8-O9-H22 -1°; C7-C8-S10-C11 -118°; hydrogen bond O9-H···O6 1.64 Å", "energy_above_the_lowest_kj_per_mol": 0.0}
{"conformer": "2", "shape": "C1-P2-C4-C5 43°; P2-C4-C5-O6 84°; C4-C5-C7-C8 178°; C7-C8-O9-H22 0°; C7-C8-S10-C11 -118°; hydrogen bond O9-H···O6 1.65 Å", "energy_above_the_lowest_kj_per_mol": 0.1}
{"conformer": "3", "shape": "C1-P2-C4-C5 72°; P2-C4-C5-O6 -99°; C4-C5-C7-C8 -177°; C7-C8-O9-H22 0°; C7-C8-S10-C11 -116°; hydrogen bond O9-H···O6 1.65 Å", "energy_above_the_lowest_kj_per_mol": 3.2}
{"conformer": "4", "shape": "C1-P2-C4-C5 -75°; P2-C4-C5-O6 96°; C4-C5-C7-C8 179°; C7-C8-O9-H22 0°; C7-C8-S10-C11 -119°; hydrogen bond O9-H···O6 1.65 Å", "energy_above_the_lowest_kj_per_mol": 3.6}
{"conformer": "5", "shape": "C1-P2-C4-C5 75°; P2-C4-C5-O6 87°; C4-C5-C7-C8 179°; C7-C8-O9-H22 0°; C7-C8-S10-C11 -116°; hydrogen bond O9-H···O6 1.64 Å", "energy_above_the_lowest_kj_per_mol": 6.2}

### NC(=O)[C@@H]1C=C1OC(F)(F)F

{"conformer": "1", "shape": "H12-N1-C2-O3 177°; N1-C2-C4-C5 28°; C5-C6-O7-C8 -5°; C6-O7-C8-F9 58°", "energy_above_the_lowest_kj_per_mol": 0.0}
{"conformer": "2", "shape": "H12-N1-C2-O3 177°; N1-C2-C4-C5 28°; C5-C6-O7-C8 -2°; C6-O7-C8-F9 179°", "energy_above_the_lowest_kj_per_mol": 0.0}